**Conformers, calculated (isolated molecules, atoms numbered as in the SMILES, hydrogens last, ±0.1 kcal/mol)**

C#C[C@H](N)C(=O)NCC(=O)OC:

conformer	shape	ΔE (kcal/mol)
1	C2-C3-N4-H15 -42°; C2-C3-C5-O6 -41°; C3-C5-N7-C8 176°; C5-N7-C8-C9 -178°; N7-C8-C9-O10 1°	0.00
2	C2-C3-N4-H15 -42°; C2-C3-C5-O6 -41°; C3-C5-N7-C8 178°; C5-N7-C8-C9 175°; N7-C8-C9-O10 0°	0.00
3	C2-C3-N4-H15 45°; C2-C3-C5-O6 -88°; C3-C5-N7-C8 168°; C5-N7-C8-C9 -79°; N7-C8-C9-O10 -5°; hydrogen bond N7-H···N4 2.16 Å	0.09
4	C2-C3-N4-H15 158°; C2-C3-C5-O6 -80°; C3-C5-N7-C8 -178°; C5-N7-C8-C9 -174°; N7-C8-C9-O10 -1°	0.19
5	C2-C3-N4-H15 78°; C2-C3-C5-O6 -45°; C3-C5-N7-C8 167°; C5-N7-C8-C9 -78°; N7-C8-C9-O10 -7°	0.35

C#C[C@H](N)C(=O)NCC(C)(C)C:

conformer	shape	ΔE (kcal/mol)
1	C2-C3-N4-H15 159°; C2-C3-C5-O6 -82°; C3-C5-N7-C8 -175°; C5-N7-C8-C9 99°; N7-C8-C9-C10 -180°	0.00
2	C2-C3-N4-H15 76°; C2-C3-C5-O6 -41°; C3-C5-N7-C8 177°; C5-N7-C8-C9 103°; N7-C8-C9-C10 61°; hydrogen bond N7-H···N4 2.13 Å	0.32
3	C2-C3-N4-H15 157°; C2-C3-C5-O6 -82°; C3-C5-N7-C8 -178°; C5-N7-C8-C9 -104°; N7-C8-C9-C10 -61°	0.49
4	C2-C3-N4-H15 -82°; C2-C3-C5-O6 95°; C3-C5-N7-C8 175°; C5-N7-C8-C9 102°; N7-C8-C9-C10 60°	1.55

C#C[C@H](N)C(=O)NCC(C)C:

conformer	shape	ΔE (kcal/mol)
1	C2-C3-N4-H14 -51°; C2-C3-C5-O6 156°; C3-C5-N7-C8 -179°; C5-N7-C8-C9 -83°; N7-C8-C9-C10 -62°	0.00
2	C2-C3-N4-H14 159°; C2-C3-C5-O6 -80°; C3-C5-N7-C8 -174°; C5-N7-C8-C9 82°; N7-C8-C9-C10 -175°	0.35
3	C2-C3-N4-H14 40°; C2-C3-C5-O6 -82°; C3-C5-N7-C8 -175°; C5-N7-C8-C9 98°; N7-C8-C9-C10 -62°	0.43
4	C2-C3-N4-H14 74°; C2-C3-C5-O6 -42°; C3-C5-N7-C8 175°; C5-N7-C8-C9 -83°; N7-C8-C9-C10 175°; hydrogen bond N7-H···N4 2.14 Å	0.47
5	C2-C3-N4-H14 156°; C2-C3-C5-O6 -83°; C3-C5-N7-C8 -180°; C5-N7-C8-C9 -86°; N7-C8-C9-C10 -62°	0.65